Tautomers, calculated (isolated molecules, 298.15 K, machine-learned potential, ±2 kJ/mol)

tautomer A,tautomer B,ΔH (A to B) (kJ/mol),ΔG (A to B) (kJ/mol)
OC(=CC(F)F)OCc1ccco1,O=C(CC(F)F)OCc1ccco1,-103.1,-102.4